Calculated effects of one substituent (isolated molecules):

**Length of the C-C bond**

substituent: molecule, length of the C-C bond (Å)
- cyano: CCc1cccc(C(=O)OCC#N)c1, 1.481
- carboxy: CCc1cccc(C(=O)OCC(=O)O)c1, 1.482
- methoxycarbonyl: CCc1cccc(C(=O)OCC(=O)OC)c1, 1.483
- mercapto: CCc1cccc(C(=O)OCS)c1, 1.483
- acetyl: CCc1cccc(C(=O)OCC(C)=O)c1, 1.483
- acetamido: CCc1cccc(C(=O)OCNC(C)=O)c1, 1.483
- tert-butyl: CCc1cccc(C(=O)OCC(C)(C)C)c1, 1.487
- methyl: CCOC(=O)c1cccc(CC)c1, 1.487

**Length of the C-N bond**

substituent: molecule, length of the C-N bond (Å)
- hydroxymethyl: O=[N+]([O-])CNS(=O)(=O)c1cccc(CO)c1, 1.414
- methylthio: CSc1cccc(S(=O)(=O)NC[N+](=O)[O-])c1, 1.414
- tert-butyl: CC(C)(C)c1cccc(S(=O)(=O)NC[N+](=O)[O-])c1, 1.414
- H: O=[N+]([O-])CNS(=O)(=O)c1ccccc1, 1.415
- methoxycarbonyl: COC(=O)c1cccc(S(=O)(=O)NC[N+](=O)[O-])c1, 1.415
- cyano: N#Cc1cccc(S(=O)(=O)NC[N+](=O)[O-])c1, 1.415
- acetoxy: CC(=O)Oc1cccc(S(=O)(=O)NC[N+](=O)[O-])c1, 1.415
- acetamido: CC(=O)Nc1cccc(S(=O)(=O)NC[N+](=O)[O-])c1, 1.416

**Length of the N:O bond**

substituent: molecule, length of the N:O bond (Å)
- nitro: O=[N+]([O-])c1cc(CCl)on1, 1.376
- chloromethyl: ClCc1cc(CCl)on1, 1.387
- 4-pyridyl: ClCc1cc(-c2ccncc2)no1, 1.390
- 2-hydroxyethyl: OCCc1cc(CCl)on1, 1.395
- H: ClCc1ccno1, 1.396
- trimethylsilyl: C[Si](C)(C)c1cc(CCl)on1, 1.407